Bond dissociation enthalpies (computed, gas phase, 298.15 K, ±2 kJ/mol)

NCc1ccc2cc(O)oc2c1

bond	radicals formed	bond dissociation enthalpy (kJ/mol)
C-N	[NH2] (amino radical) + [CH2]c1ccc2cc(O)oc2c1	303
C-C	[CH2]N + Oc1cc2cc[c]cc2o1	401
C-O	NCc1ccc2c[c]oc2c1 + [OH] (hydroxyl radical)	499
N-H	[NH]Cc1ccc2cc(O)oc2c1 + [H] (hydrogen atom)	421
C-H	N[CH]c1ccc2cc(O)oc2c1 + [H] (hydrogen atom)	335
C-H	NCc1[c]cc2cc(O)oc2c1 + [H] (hydrogen atom)	473
C-H	NCc1c[c]c2cc(O)oc2c1 + [H] (hydrogen atom)	475
C-H	NCc1ccc2[c]c(O)oc2c1 + [H] (hydrogen atom)	509
O-H	NCc1ccc2cc([O])oc2c1 + [H] (hydrogen atom)	282
C-H	NCc1[c]c2oc(O)cc2cc1 + [H] (hydrogen atom)	481

C#CCNC(=O)NCC#N

bond	radicals formed	bond dissociation enthalpy (kJ/mol)
C-C	[C]#C + [CH2]NC(=O)NCC#N	488
C-N	C#C[CH2] + N#CCNC([NH])=O	329
C-N	C#CC[NH] + N#CCN[C]=O	400
C-N	C#CCN[C]=O + N#CC[NH]	395
C-N	C#CCNC([NH])=O + [CH2]C#N	337
C-C	C#CCNC(=O)N[CH2] + [C]#N	463
C-H	[C]#CCNC(=O)NCC#N + [H] (hydrogen atom)	558
C-H	C#C[CH]NC(=O)NCC#N + [H] (hydrogen atom)	346
N-H	C#CC[N]C(=O)NCC#N + [H] (hydrogen atom)	433
N-H	C#CCNC(=O)[N]CC#N + [H] (hydrogen atom)	429
C-H	C#CCNC(=O)N[CH]C#N + [H] (hydrogen atom)	354